Calculated geometry (isolated molecules, Å, at the energy minimum)

CC[C@@](O)(Br)[C@H]1COCCCC[C@@H]1OC, C11H21BrO3

Rotational constants (GHz): 0.611, 0.313, 0.252

36
CC[C@@](O)(Br)[C@H]1COCCCC[C@@H]1OC C11H21BrO3
C 1.5517 -1.0109 -1.8248
C -0.1880 -1.5572 0.4341
H -0.7429 3.5732 -0.1501
H 0.8077 -1.3157 0.8122
H -1.9109 0.7145 1.5108
H 0.0941 -0.3383 4.3272
H -1.1278 2.2722 1.4342
O -1.1110 -1.6636 1.5015
H 0.2563 1.6758 3.0880
H -1.7191 -0.6560 -0.7237
H -1.5201 -0.0167 3.7190
H 0.1251 3.0530 -1.6144
H 1.8546 -1.8830 -3.7768
Br -0.8112 -2.3516 -2.7426
H 3.3212 -1.2524 -3.0229
H -0.8719 0.8556 -2.4725
H -1.5714 3.5832 -1.7159
H 1.9882 -0.2070 -1.2223
C -0.5247 -1.6749 2.7916
C -0.8429 3.0566 -1.1061
O -1.3214 1.7346 -0.9384
C 2.2572 -1.0744 -3.1702
C -0.9469 1.1992 1.3675
H 0.9925 0.4800 2.0651
H 2.1339 -0.1433 -3.7169
O -0.1112 0.3436 -2.7883
H 0.5471 1.2681 -0.1900
C 0.0337 0.7947 2.4863
H 0.4914 -2.0775 2.7338
C -0.4944 0.9416 -0.0687
C -0.6489 -0.5033 -0.5663
H 1.6943 -1.9430 -1.2814
C 0.0643 -0.7065 -1.9234
C -0.5073 -0.2902 3.4162
H -1.1138 -2.3589 3.4021
H -0.1275 -2.5219 -0.0737

CC(=O)[C@@H]1C[C@@H]1CN, C6H11NO

Rotational constants (GHz): 2.694, 1.676, 1.345

19
CC(=O)[C@@H]1C[C@@H]1CN C6H11NO
H 0.7299 -1.7427 0.6412
N -0.2647 0.7444 -2.2042
H 1.8961 -0.4992 -1.0608
C 0.5301 -0.6809 0.6429
C 1.2731 0.1194 -0.4293
H 0.0959 1.8962 -0.4258
C -1.8672 -1.4151 1.0086
C 0.6099 1.2586 -1.1482
H -2.8552 -1.0234 1.2277
O -1.1670 0.8444 1.2873
H -0.6014 1.5087 -2.7748
C 1.6690 0.2445 0.9974
H -1.5905 -2.1585 1.7573
C -0.8549 -0.2980 1.0119
H 2.5890 -0.2101 1.3294
H -1.8653 -1.9196 0.0417
H -1.0864 0.3252 -1.7865
H 1.3892 1.8563 -1.6229
H 1.3704 1.1498 1.5069

C/C([SiH3])=C/P(C)C, C5H13PSi

Rotational constants (GHz): 2.644, 0.974, 0.886

20
C/C([SiH3])=C/P(C)C C5H13PSi
H -2.6859 0.0775 -1.2116
H -1.0619 1.9971 -1.8387
H 1.6604 -1.9370 -1.6492
H 0.4122 -0.9663 2.8405
C 1.9776 -1.8374 -0.6112
H 3.0197 -1.5141 -0.5950
H 2.7006 -1.3639 2.2603
C -2.6406 0.2505 -0.1352
H -2.8229 -0.6886 0.3846
H 0.0822 2.7895 -0.7360
H -1.6508 3.0749 -0.5575
H -3.4262 0.9523 0.1442
P -1.0102 0.9274 0.3760
C -0.9003 2.3265 -0.8111
H 1.9516 -2.8231 -0.1431
C 1.1022 -0.8660 0.1369
H -0.1267 -0.4667 -1.5259
C 0.0732 -0.2543 -0.4727
Si 1.5073 -0.5464 1.9469
H 1.8384 0.8683 2.1978

COC(=O)/C=C/[C@@H]1C[C@@H]1[N+](=O)[O-], C7H9NO4

Rotational constants (GHz): 1.851, 0.463, 0.433

21
COC(=O)/C=C/[C@@H]1C[C@@H]1[N+](=O)[O-] C7H9NO4
N 0.4140 0.0349 -2.7343
C 0.4678 1.8440 -0.9236
C 0.1859 -0.9399 1.7069
O 1.2972 -1.0776 2.1552
H 1.7269 0.7512 0.4909
H -1.5880 1.2471 -1.4690
C -0.8222 1.9798 -1.6701
O -0.4473 -0.7031 -2.2813
C 0.7087 0.8377 0.1292
C -0.2095 0.0330 0.6647
H 0.1637 -3.3470 2.7364
C -0.5755 -2.6415 3.1062
H -1.2474 0.0446 0.3680
C 0.3697 1.4591 -2.3961
O 1.3447 -0.3180 -3.4447
H -0.1902 -2.1576 3.9998
O -0.8723 -1.6647 2.1027
H -1.1633 2.9688 -1.9319
H -1.5146 -3.1407 3.3125
H 0.9123 2.0363 -3.1240
H 1.0394 2.7536 -0.7976

COC(=O)/C=C\[C@@H]1C[C@@H]1[N+](=O)[O-], C7H9NO4

Rotational constants (GHz): 2.327, 0.395, 0.385

21
COC(=O)/C=C\[C@@H]1C[C@@H]1[N+](=O)[O-] C7H9NO4
H -0.5112 1.2348 -4.0112
C -0.1428 -0.9208 0.8660
C -0.5563 1.0937 -1.3992
C -0.5435 -1.6304 2.1338
H 0.9166 -2.8914 0.9690
H 0.6515 0.8632 1.8308
O 3.0201 -2.0954 1.7837
H -1.3257 -2.3709 2.0803
H -0.4787 -1.0579 3.0463
O -0.9966 0.0334 -1.7793
H -2.1137 1.7126 -3.4290
O 1.9391 -0.6810 3.0225
C 0.0238 1.3953 -0.0752
C 0.7578 -1.9700 1.5011
H 0.3196 2.4226 0.0769
N 1.9960 -1.5473 2.1601
H -0.5972 -1.2578 -0.0513
C -1.0684 2.0051 -3.4851
O -0.5344 2.1932 -2.1705
H -0.9634 2.9629 -3.9804
C 0.2072 0.5062 0.9108

O=C(N[C@@H]1CC[C@H]2NCC[C@@H]21)c1cccs1, C12H16N2OS

Rotational constants (GHz): 0.992, 0.253, 0.238

32
O=C(N[C@@H]1CC[C@H]2NCC[C@@H]21)c1cccs1 C12H16N2OS
H -0.1733 -1.9497 -1.4974
N -0.4943 0.0201 -1.0348
H 1.6289 5.1288 -3.0614
C -1.9211 -1.7993 -0.1447
C -0.1767 4.2132 -2.2037
S 1.8546 2.7351 -2.6979
N 0.2550 -1.6215 2.8943
C 1.6510 -0.9821 0.9986
H 2.5366 -1.4081 0.5351
H -1.6955 -3.0956 1.6157
H 1.9036 -0.2463 3.0474
C -1.8318 -2.0376 1.3904
C -0.5416 2.9002 -1.8156
H -0.7652 -0.2059 1.6787
H 2.3466 -1.9392 2.8519
H -2.6387 -1.0126 -0.3816
C 1.6348 -1.1757 2.5409
O 1.4571 -0.1451 -2.1748
C 0.5311 0.5348 -1.7586
C 0.4656 1.9907 -2.0233
H 0.4877 -2.7438 0.6527
C 0.3552 -1.6577 0.5969
H -2.7221 -1.6891 1.9111
H -0.8243 5.0720 -2.1256
C -0.5602 -1.2903 1.7421
C 1.0996 4.2648 -2.6963
H -0.0628 -1.1674 3.7388
H -1.1434 0.6531 -0.6035
H -2.2589 -2.6924 -0.6657
C -0.5006 -1.3769 -0.6341
H 1.6176 0.0783 0.7457
H -1.5143 2.6451 -1.4212